Bond dissociation enthalpies, calculated (isolated molecules, 298.15 K, some bonds left out, ±0.02 eV)

O=C(C=C(O)C(F)F)Cc1ccco1

| bond | radicals formed | bond dissociation enthalpy (eV) |
| --- | --- | --- |
| C-C | O=[C]Cc1ccco1 + [CH]=C(O)C(F)F | 4.728 |
| C-O | O=C(C=[C]C(F)F)Cc1ccco1 + [OH] | 5.232 |
| C-F | O=C(C=C(O)[CH]F)Cc1ccco1 + [F] | 4.587 |
| C-C | O=[C]C=C(O)C(F)F + [CH2]c1ccco1 | 3.182 |
| C-C | [CH2]C(=O)C=C(O)C(F)F + [c]1ccco1 | 4.566 |
| C-H | O=C([C]=C(O)C(F)F)Cc1ccco1 + [H] | 5.100 |
| O-H | [O]C(=CC(=O)Cc1ccco1)C(F)F + [H] | 4.208 |
| C-H | O=C(C=C(O)[C](F)F)Cc1ccco1 + [H] | 4.020 |
| C-H | O=C([CH]c1ccco1)C=C(O)C(F)F + [H] | 3.354 |
| C-H | O=C(C=C(O)C(F)F)Cc1[c]cco1 + [H] | 5.210 |
| C-H | O=C(C=C(O)C(F)F)Cc1c[c]co1 + [H] | 5.210 |
| C-H | O=C(C=C(O)C(F)F)Cc1cc[c]o1 + [H] | 5.210 |

O=C(C=C(O)C1CC1)CCl

| bond | radicals formed | bond dissociation enthalpy (eV) |
| --- | --- | --- |
| C-C | O=[C]CCl + [CH]=C(O)C1CC1 | 4.833 |
| C-O | O=C(C=[C]C1CC1)CCl + [OH] | 5.195 |
| C-C | O=[C]C=C(O)C1CC1 + [CH2]Cl | 3.682 |
| C-Cl | [CH2]C(=O)C=C(O)C1CC1 + [Cl] | 3.311 |
| C-H | O=C([C]=C(O)C1CC1)CCl + [H] | 5.051 |
| O-H | [O]C(=CC(=O)CCl)C1CC1 + [H] | 4.068 |
| C-H | O=C(C=C(O)[C]1CC1)CCl + [H] | 4.305 |
| C-H | O=C(C=C(O)C1[CH]C1)CCl + [H] | 4.714 |
| C-H | O=C([CH]Cl)C=C(O)C1CC1 + [H] | 3.909 |

O=C(C=C(O)C1CC1)CO

| bond | radicals formed | bond dissociation enthalpy (eV) |
| --- | --- | --- |
| C-C | O=[C]CO + [CH]=C(O)C1CC1 | 4.910 |
| C-O | O=C(C=[C]C1CC1)CO + [OH] | 5.134 |
| C-C | O=C(C=[C]O)CO + [CH]1CC1 | 4.873 |
| C-C | O=[C]C=C(O)C1CC1 + [CH2]O | 3.762 |
| C-O | [CH2]C(=O)C=C(O)C1CC1 + [OH] | 3.885 |
| C-H | O=C([C]=C(O)C1CC1)CO + [H] | 5.058 |
| O-H | [O]C(=CC(=O)CO)C1CC1 + [H] | 4.056 |
| C-H | O=C(C=C(O)[C]1CC1)CO + [H] | 4.294 |
| C-H | O=C(C=C(O)C1[CH]C1)CO + [H] | 4.713 |
| C-H | O=C([CH]O)C=C(O)C1CC1 + [H] | 3.490 |
| O-H | [O]CC(=O)C=C(O)C1CC1 + [H] | 4.670 |

O=C(C=C(O)C1CCC1)CC1CCC1

| bond | radicals formed | bond dissociation enthalpy (eV) |
| --- | --- | --- |
| C-C | O=[C]CC1CCC1 + [CH]=C(O)C1CCC1 | 4.719 |
| C-O | O=C(C=[C]C1CCC1)CC1CCC1 + [OH] | 5.189 |
| C-C | O=[C]C=C(O)C1CCC1 + [CH2]C1CCC1 | 3.768 |
| C-C | [CH2]C(=O)C=C(O)C1CCC1 + [CH]1CCC1 | 3.642 |
| C-H | O=C([C]=C(O)C1CCC1)CC1CCC1 + [H] | 5.026 |
| O-H | [O]C(=CC(=O)CC1CCC1)C1CCC1 + [H] | 4.112 |
| C-H | O=C(C=C(O)[C]1CCC1)CC1CCC1 + [H] | 3.765 |
| C-H | O=C(C=C(O)C1[CH]CC1)CC1CCC1 + [H] | 4.353 |
| C-H | O=C(C=C(O)C1C[CH]C1)CC1CCC1 + [H] | 4.341 |
| C-H | O=C([CH]C1CCC1)C=C(O)C1CCC1 + [H] | 3.923 |
| C-H | O=C(C=C(O)C1CCC1)C[C]1CCC1 + [H] | 4.218 |
| C-H | O=C(C=C(O)C1CCC1)CC1[CH]CC1 + [H] | 4.326 |
| C-H | O=C(C=C(O)C1CCC1)CC1C[CH]C1 + [H] | 4.313 |

O=C(C=C(O)C1CO1)CCCO

| bond | radicals formed | bond dissociation enthalpy (eV) |
| --- | --- | --- |
| C-C | O=[C]CCCO + [CH]=C(O)C1CO1 | 4.735 |
| C-O | O=C(C=[C]C1CO1)CCCO + [OH] | 5.168 |
| C-C | O=[C]C=C(O)C1CO1 + [CH2]CCO | 3.889 |
| C-C | [CH2]C(=O)C=C(O)C1CO1 + [CH2]CO | 3.662 |
| C-C | [CH2]CC(=O)C=C(O)C1CO1 + [CH2]O | 3.774 |
| C-O | [CH2]CCC(=O)C=C(O)C1CO1 + [OH] | 4.123 |
| C-H | O=C([C]=C(O)C1CO1)CCCO + [H] | 5.103 |
| O-H | [O]C(=CC(=O)CCCO)C1CO1 + [H] | 4.216 |
| C-H | O=C(C=C(O)[C]1CO1)CCCO + [H] | 4.187 |
| C-H | O=C(C=C(O)C1[CH]O1)CCCO + [H] | 4.522 |
| C-H | O=C([CH]CCO)C=C(O)C1CO1 + [H] | 3.915 |
| C-H | O=C(C=C(O)C1CO1)C[CH]CO + [H] | 4.338 |
| C-H | O=C(C=C(O)C1CO1)CC[CH]O + [H] | 4.151 |
| O-H | [O]CCCC(=O)C=C(O)C1CO1 + [H] | 4.529 |

O=C(C=C(O)CCO)CCCl

| bond | radicals formed | bond dissociation enthalpy (eV) |
| --- | --- | --- |
| C-C | O=[C]CCCl + [CH]=C(O)CCO | 4.765 |
| C-O | O=C(C=[C]CCO)CCCl + [OH] | 5.237 |
| C-C | [CH2]C(O)=CC(=O)CCCl + [CH2]O | 3.311 |
| C-O | [CH2]CC(O)=CC(=O)CCCl + [OH] | 4.139 |
| C-C | O=[C]C=C(O)CCO + [CH2]CCl | 3.814 |
| C-C | [CH2]C(=O)C=C(O)CCO + [CH2]Cl | 3.561 |
| C-Cl | [CH2]CC(=O)C=C(O)CCO + [Cl] | 3.648 |
| C-H | O=C([C]=C(O)CCO)CCCl + [H] | 5.058 |
| O-H | [O]C(=CC(=O)CCCl)CCO + [H] | 4.168 |
| C-H | O=C(C=C(O)[CH]CO)CCCl + [H] | 3.850 |
| C-H | O=C(C=C(O)C[CH]O)CCCl + [H] | 4.095 |
| O-H | [O]CCC(O)=CC(=O)CCCl + [H] | 4.601 |
| C-H | O=C([CH]CCl)C=C(O)CCO + [H] | 4.011 |
| C-H | O=C(C=C(O)CCO)C[CH]Cl + [H] | 4.252 |